## Conformers, computed (gas phase, atoms numbered as in the SMILES, hydrogens last, ±0.1 kcal/mol)

### COC#Cc1cc([N+](=O)[O-])c(O)c(N)n1

| conformer | shape | ΔE (kcal/mol) |
| --- | --- | --- |
| 1 | C6-C7-N8-O9 180°; C7-C11-O12-H20 0°; C11-C13-N14-H21 -164°; hydrogen bond O12-H···O9 1.75 Å | 0.00 |
| 2 | C6-C7-N8-O9 0°; C7-C11-O12-H20 0°; C11-C13-N14-H21 165°; hydrogen bond O12-H···O10 1.75 Å | 0.27 |

### COC#Cc1ccc(/N=C/c2cc(O)c(NN)cc2F)cc1

| conformer | shape | ΔE (kcal/mol) |
| --- | --- | --- |
| 1 | C7-C8-N9-C10 -141°; N9-C10-C11-C12 1°; C12-C13-O14-H30 1°; C13-C15-N16-N17 161°; C15-N16-N17-H32 -37° | 0.00 |
| 2 | C7-C8-N9-C10 141°; N9-C10-C11-C12 0°; C12-C13-O14-H30 -162°; C13-C15-N16-N17 -45°; C15-N16-N17-H32 -81° | 0.25 |
| 3 | C7-C8-N9-C10 -143°; N9-C10-C11-C12 1°; C12-C13-O14-H30 -163°; C13-C15-N16-N17 -44°; C15-N16-N17-H32 159° | 0.25 |
| 4 | C7-C8-N9-C10 142°; N9-C10-C11-C12 -1°; C12-C13-O14-H30 1°; C13-C15-N16-N17 162°; C15-N16-N17-H32 145° | 0.42 |
| 5 | C7-C8-N9-C10 -142°; N9-C10-C11-C12 2°; C12-C13-O14-H30 1°; C13-C15-N16-N17 162°; C15-N16-N17-H32 -96° | 0.45 |

### COC#Cc1ccc(/N=C\c2cc(O)c(NN)cc2F)cc1

| conformer | shape | ΔE (kcal/mol) |
| --- | --- | --- |
| 1 | C7-C8-N9-C10 -71°; N9-C10-C11-C12 -19°; C12-C13-O14-H30 6°; C13-C15-N16-N17 161°; C15-N16-N17-H32 -38° | 0.00 |
| 2 | C7-C8-N9-C10 -97°; N9-C10-C11-C12 5°; C12-C13-O14-H30 -3°; C13-C15-N16-N17 -162°; C15-N16-N17-H32 -80° | 0.38 |
| 3 | C7-C8-N9-C10 112°; N9-C10-C11-C12 -19°; C12-C13-O14-H30 5°; C13-C15-N16-N17 162°; C15-N16-N17-H32 144° | 0.40 |
| 4 | C7-C8-N9-C10 118°; N9-C10-C11-C12 -26°; C12-C13-O14-H30 -164°; C13-C15-N16-N17 -44°; C15-N16-N17-H32 -82° | 0.75 |
| 5 | C7-C8-N9-C10 -121°; N9-C10-C11-C12 28°; C12-C13-O14-H30 164°; C13-C15-N16-N17 44°; C15-N16-N17-H32 -158° | 0.76 |

### COC#Cc1cnn([C@H](CCO)c2ncno2)c1

| conformer | shape | ΔE (kcal/mol) |
| --- | --- | --- |
| 1 | N7-N8-C9-C10 -92°; N8-C9-C10-C11 51°; C9-C10-C11-O12 53°; C10-C11-O12-H28 -83°; N8-C9-C13-N14 75°; hydrogen bond O12-H···N7 2.15 Å | 0.00 |
| 2 | N7-N8-C9-C10 50°; N8-C9-C10-C11 59°; C9-C10-C11-O12 58°; C10-C11-O12-H28 -176°; N8-C9-C13-N14 -89° | 2.42 |
| 3 | N7-N8-C9-C10 50°; N8-C9-C10-C11 62°; C9-C10-C11-O12 58°; C10-C11-O12-H28 74°; N8-C9-C13-N14 -89° | 3.14 |
| 4 | N7-N8-C9-C10 -100°; N8-C9-C10-C11 176°; C9-C10-C11-O12 -55°; C10-C11-O12-H28 178°; N8-C9-C13-N14 80° | 3.22 |
| 5 | N7-N8-C9-C10 -98°; N8-C9-C10-C11 170°; C9-C10-C11-O12 -57°; C10-C11-O12-H28 -67°; N8-C9-C13-N14 91° | 3.43 |

### COC#Cc1nc(C)nc(NC(N)=O)n1

| conformer | shape | ΔE (kcal/mol) |
| --- | --- | --- |
| 1 | N9-C10-N11-C12 -180°; C10-N11-C12-N13 0°; N11-C12-N13-H23 0°; hydrogen bond N13-H···N15 1.97 Å | 0.00 |
| 2 | N9-C10-N11-C12 179°; C10-N11-C12-N13 1°; N11-C12-N13-H23 -179°; hydrogen bond N13-H···N15 1.97 Å | 0.02 |
| 3 | N9-C10-N11-C12 -180°; C10-N11-C12-N13 1°; N11-C12-N13-H23 -1°; hydrogen bond N13-H···N15 1.97 Å | 0.37 |
| 4 | N9-C10-N11-C12 1°; C10-N11-C12-N13 -1°; N11-C12-N13-H23 179°; hydrogen bond N13-H···N9 1.97 Å | 0.52 |
| 5 | N9-C10-N11-C12 0°; C10-N11-C12-N13 1°; N11-C12-N13-H23 -1°; hydrogen bond N13-H···N9 1.97 Å | 0.59 |

### CO/C(=C(/C)c1ccccc1NO)c1ccccc1

| conformer | shape | ΔE (kcal/mol) |
| --- | --- | --- |
| 1 | C1-O2-C3-C4 119°; C3-C4-C6-C7 -120°; C10-C11-N12-O13 14°; C11-N12-O13-H31 -121°; O2-C3-C14-C15 -43° | 0.00 |
| 2 | C1-O2-C3-C4 -122°; C3-C4-C6-C7 -80°; C10-C11-N12-O13 27°; C11-N12-O13-H31 -123°; O2-C3-C14-C15 -133° | 1.96 |
| 3 | C1-O2-C3-C4 -33°; C3-C4-C6-C7 -73°; C10-C11-N12-O13 -37°; C11-N12-O13-H31 125°; O2-C3-C14-C15 133° | 3.07 |